Calculated bond lengths and angles (isolated molecules, atoms numbered as in the SMILES, hydrogens last):

**C#CCC(=S)c1ccc(F)cc1**

bond	length (Å)
C1#C2	1.205
C2-C3	1.462
C3-C4	1.522
C4=S5	1.630
C4-C6	1.475
C6:C7	1.401
C7:C8	1.388
C8:C9	1.382
C9-F10	1.338
C9:C11	1.386
C11:C12	1.383
C12:C6	1.402

angle	value (degrees)
C1-C2-C3	178.9
C2-C3-C4	112.4
C3-C4-S5	118.8
C3-C4-C6	117.5
S5-C4-C6	123.6
C4-C6-C7	121.1
C4-C6-C12	120.5
C7-C6-C12	118.4
C6-C7-C8	121.1
C7-C8-C9	118.5
C8-C9-F10	118.9
C8-C9-C11	122.3
F10-C9-C11	118.8
C9-C11-C12	118.5

**C[C@H]([C@H]1CO[C@@H]2NCCC[C@H]12)[C@H]1CCCCN1**

bond	length (Å)
C1-C2	1.530
C2-C3	1.537
C3-C4	1.547
C4-O5	1.420
O5-C6	1.423
C6-N7	1.433
N7-C8	1.459
C8-C9	1.522
C9-C10	1.522
C10-C11	1.528
C2-C12	1.536
C12-C13	1.527
C13-C14	1.526
C14-C15	1.522
C15-C16	1.517
C16-N17	1.460
C11-C3	1.540
N17-C12	1.463
C11-C6	1.539

angle	value (degrees)
C1-C2-C3	112.7
C1-C2-C12	111.0
C3-C2-C12	111.6
C2-C3-C4	114.6
C2-C3-C11	115.3
C4-C3-C11	102.6
C3-C4-O5	107.2
C4-O5-C6	105.3
O5-C6-N7	109.3
O5-C6-C11	103.1
N7-C6-C11	118.5
C6-N7-C8	115.9
N7-C8-C9	113.3
C8-C9-C10	108.6

**C[C@H]([C@@H]1CO[C@H]2NCCC[C@H]12)[C@@H]1CCCCN1**

bond	length (Å)
C1-C2	1.529
C2-C3	1.538
C3-C4	1.540
C4-O5	1.438
O5-C6	1.407
C6-N7	1.448
N7-C8	1.469
C8-C9	1.527
C9-C10	1.534
C10-C11	1.519
C2-C12	1.535
C12-C13	1.532
C13-C14	1.526
C14-C15	1.523
C15-C16	1.524
C16-N17	1.460
C11-C3	1.534
N17-C12	1.465
C11-C6	1.514

angle	value (degrees)
C1-C2-C3	114.1
C1-C2-C12	111.7
C3-C2-C12	112.7
C2-C3-C4	112.7
C2-C3-C11	120.2
C4-C3-C11	99.0
C3-C4-O5	108.4
C4-O5-C6	108.9
O5-C6-N7	112.5
O5-C6-C11	106.1
N7-C6-C11	109.0
C6-N7-C8	107.5
N7-C8-C9	110.9
C8-C9-C10	112.1

**COC(=O)c1nc(C#N)cc(S(C)(=O)=O)n1**

bond	length (Å)
C1-O2	1.435
O2-C3	1.326
C3=O4	1.201
C3-C5	1.511
C5:N6	1.328
N6:C7	1.337
C7-C8	1.443
C8#N9	1.157
C7:C10	1.389
C10:C11	1.387
C11-S12	1.793
S12-C13	1.758
S12=O14	1.429
S12=O15	1.431
C11:N16	1.323
N16:C5	1.335

angle	value (degrees)
C1-O2-C3	114.1
O2-C3-O4	125.8
O2-C3-C5	111.6
O4-C3-C5	122.6
C3-C5-N6	118.3
C3-C5-N16	115.1
N6-C5-N16	126.6
C5-N6-C7	115.9
N6-C7-C8	116.8
N6-C7-C10	123.1
C8-C7-C10	120.1
C7-C8-N9	178.0
C7-C10-C11	114.8
C10-C11-S12	119.3

**N#CC[C@H](O)c1ccc(C#N)cc1**

bond	length (Å)
N1#C2	1.156
C2-C3	1.461
C3-C4	1.540
C4-O5	1.409
C4-C6	1.506
C6:C7	1.392
C7:C8	1.388
C8:C9	1.395
C9-C10	1.435
C10#N11	1.158
C9:C12	1.396
C12:C13	1.386
C13:C6	1.394

angle	value (degrees)
N1-C2-C3	175.3
C2-C3-C4	109.9
C3-C4-O5	110.6
C3-C4-C6	109.5
O5-C4-C6	108.8
C4-C6-C7	121.0
C4-C6-C13	119.3
C7-C6-C13	119.6
C6-C7-C8	120.2
C7-C8-C9	119.9
C8-C9-C10	120.0
C8-C9-C12	120.2
C10-C9-C12	119.8
C9-C10-N11	179.9

**C#CC/C=C(/c1ccc(OC)cc1)C1CC1**

bond	length (Å)
C1#C2	1.206
C2-C3	1.465
C3-C4	1.504
C4=C5	1.342
C5-C6	1.482
C6:C7	1.392
C7:C8	1.394
C8:C9	1.391
C9-O10	1.360
O10-C11	1.414
C9:C12	1.396
C12:C13	1.382
C5-C14	1.497
C14-C15	1.504
C15-C16	1.501
C13:C6	1.402
C16-C14	1.507

angle	value (degrees)
C1-C2-C3	178.5
C2-C3-C4	111.6
C3-C4-C5	125.6
C4-C5-C6	120.6
C4-C5-C14	122.2
C6-C5-C14	117.2
C5-C6-C7	120.6
C5-C6-C13	121.9
C7-C6-C13	117.5
C6-C7-C8	121.9
C7-C8-C9	119.5
C8-C9-O10	124.6
C8-C9-C12	119.5
O10-C9-C12	115.9